# Calculated vibrations (gas phase, harmonic)

## C=C[C@@H](OC/C=C/F)C1CC1, C9H13FO

Frequencies (harmonic, cm-1): 30, 53, 84, 102, 119, 174, 198, 229, 281, 312, 339, 391, 437, 500, 570, 613, 663, 779, 833, 837, 889, 905, 939, 946, 948, 975, 995, 1015, 1028, 1051, 1075, 1076, 1123, 1135, 1158, 1164, 1201, 1209, 1222, 1268, 1300, 1314, 1320, 1352, 1373, 1403, 1434, 1445, 1475, 1506, 1519, 1691, 1725, 2976, 3024, 3100, 3142, 3147, 3148, 3160, 3173, 3192, 3206, 3229, 3242, 3246
Zero-point energy: 530.6 kJ/mol
Entropy at 298.15 K (vibrations below 60 cm^-1 counted as 60): 451.5 J/(mol K)
Rotational constants (GHz): 1.295, 0.688, 0.527

## C=C[C@@H](OC/C=C\F)C1CC1, C9H13FO

Frequencies (harmonic, cm-1): 28, 53, 64, 91, 104, 158, 209, 242, 274, 323, 374, 410, 454, 476, 582, 670, 693, 778, 789, 833, 880, 916, 935, 941, 951, 964, 998, 1010, 1019, 1033, 1051, 1074, 1096, 1134, 1149, 1165, 1201, 1224, 1226, 1257, 1302, 1310, 1324, 1348, 1377, 1428, 1440, 1468, 1476, 1510, 1521, 1691, 1720, 2994, 3054, 3112, 3140, 3143, 3148, 3155, 3167, 3192, 3227, 3230, 3234, 3242
Zero-point energy: 531.0 kJ/mol
Entropy at 298.15 K (vibrations below 60 cm^-1 counted as 60): 453.0 J/(mol K)
Rotational constants (GHz): 1.457, 0.718, 0.633